Calculated conformers (isolated molecules, atoms numbered as in the SMILES, hydrogens last, machine-learned potential, ±0.4 kJ/mol)

O=C(/C=C/CCO)OCC(F)(F)F:

conformer: shape | energy above the lowest (kJ/mol)
1: O1-C2-C3-C4 0°; C3-C4-C5-C6 -105°; C4-C5-C6-O7 66°; C5-C6-O7-H20 -61°; O1-C2-O8-C9 -2° | 0.00
2: O1-C2-C3-C4 2°; C3-C4-C5-C6 108°; C4-C5-C6-O7 -66°; C5-C6-O7-H20 58°; O1-C2-O8-C9 -3° | 0.18
3: O1-C2-C3-C4 1°; C3-C4-C5-C6 -122°; C4-C5-C6-O7 -64°; C5-C6-O7-H20 174°; O1-C2-O8-C9 -3° | 2.56
4: O1-C2-C3-C4 0°; C3-C4-C5-C6 -120°; C4-C5-C6-O7 -176°; C5-C6-O7-H20 -178°; O1-C2-O8-C9 0° | 2.64
5: O1-C2-C3-C4 2°; C3-C4-C5-C6 -3°; C4-C5-C6-O7 63°; C5-C6-O7-H20 62°; O1-C2-O8-C9 0° | 4.51

O=C(/C=C\CCO)OCC(F)(F)F:

1: O1-C2-C3-C4 16°; C3-C4-C5-C6 -95°; C4-C5-C6-O7 59°; C5-C6-O7-H20 37°; O1-C2-O8-C9 1°; hydrogen bond O7-H···O1 2.03 Å | 0.00
2: O1-C2-C3-C4 19°; C3-C4-C5-C6 -96°; C4-C5-C6-O7 59°; C5-C6-O7-H20 36°; O1-C2-O8-C9 -2°; hydrogen bond O7-H···O1 2.03 Å | 0.48
3: O1-C2-C3-C4 10°; C3-C4-C5-C6 -86°; C4-C5-C6-O7 -179°; C5-C6-O7-H20 -69°; O1-C2-O8-C9 0° | 6.85
4: O1-C2-C3-C4 -10°; C3-C4-C5-C6 86°; C4-C5-C6-O7 180°; C5-C6-O7-H20 68°; O1-C2-O8-C9 3° | 7.45
5: O1-C2-C3-C4 -10°; C3-C4-C5-C6 -157°; C4-C5-C6-O7 61°; C5-C6-O7-H20 180°; O1-C2-O8-C9 1° | 9.37

C=C(C)CC(C)(OC)OC:

1: C1-C2-C4-C5 -112°; C2-C4-C5-C6 53°; C4-C5-O7-C8 -60°; C4-C5-O9-C10 -178° | 0.00
2: C1-C2-C4-C5 -14°; C2-C4-C5-C6 -66°; C4-C5-O7-C8 52°; C4-C5-O9-C10 177° | 2.24
3: C1-C2-C4-C5 -81°; C2-C4-C5-C6 -50°; C4-C5-O7-C8 -57°; C4-C5-O9-C10 -177° | 5.39
4: C1-C2-C4-C5 -78°; C2-C4-C5-C6 -51°; C4-C5-O7-C8 178°; C4-C5-O9-C10 62° | 6.54
5: C1-C2-C4-C5 -120°; C2-C4-C5-C6 -175°; C4-C5-O7-C8 -67°; C4-C5-O9-C10 -175° | 11.36